Calculated reaction enthalpies from bond strengths (isolated molecules, 298.15 K, bond dissociation enthalpies in kJ/mol, ±2 kJ/mol)

CC(=O)N(C)CC(C)(C)C + C → CC + CC(=O)N(C)CC(C)C; broken C-C in CC(=O)N(C)CC(C)(C)C 363, C-H in C 438; formed C-C in CC 377, C-H in CC(=O)N(C)CC(C)C 406; ΔH 801 - 783 = 18 kJ/mol

N#CCCCCCC#N + C → CCCCC#N + CCC#N; broken C-C in N#CCCCCCC#N 380, C-H in C 438; formed C-C in CCCCC#N 376, C-H in CCC#N 430; ΔH 818 - 806 = 12 kJ/mol